Bonds broken and formed (calculated, isolated molecules, 298.15 K, bond dissociation enthalpies in kcal/mol, ±0.6 kcal/mol)

CN(C)c1ccc(C(C)(C)C)s1 + F -> CN(C)c1ccc(F)s1 + CC(C)C
Broken: C-C in CN(C)c1ccc(C(C)(C)C)s1 104.7, F-H in F 136.3
Formed: C-F in CN(C)c1ccc(F)s1 123.4, C-H in CC(C)C 96.8
ΔH = 241.0 - 220.2 = 20.8 kcal/mol